# Reaction enthalpies from bond strengths, computed (gas phase, 298.15 K, bond dissociation enthalpies in kcal/mol, ±0.5 kcal/mol)

CN(C)CCCC#N + hydrogen fluoride (F) → CN(C)CF + CCC#N
Broken: C-C in CN(C)CCCC#N 83.5, F-H in hydrogen fluoride (F) 136.3
Formed: C-F in CN(C)CF 111.1, C-H in CCC#N 102.9
ΔH = 219.8 - 214.0 = 5.8 kcal/mol

CC(C)(C)c1ccccc1CC12COCCC1CCS2 + water (O) → CC(C)(C)c1ccccc1O + CC12COCCC1CCS2
Broken: C-C in CC(C)(C)c1ccccc1CC12COCCC1CCS2 90.9, O-H in water (O) 118.6
Formed: C-O in CC(C)(C)c1ccccc1O 108.6, C-H in CC12COCCC1CCS2 100.9
ΔH = 209.5 - 209.5 = 0.0 kcal/mol

OCCc1ncon1 + chlorine (ClCl) → OC(Cl)Cc1ncon1 + hydrogen chloride (Cl)
Broken: C-H in OCCc1ncon1 94.8, Cl-Cl in chlorine (ClCl) 57.8
Formed: C-Cl in OC(Cl)Cc1ncon1 83.5, H-Cl in hydrogen chloride (Cl) 103.0
ΔH = 152.6 - 186.5 = -33.9 kcal/mol